## Weakest bonds, computed (gas phase, 298.15 K, ±0.02 eV)

| molecule | weakest bond | bond dissociation enthalpy (eV) |
| --- | --- | --- |
| COOC(=O)CC(F)F | O-O | 1.671 |
| O=CCCO[N+](=O)[O-] | N-O | 1.790 |
| O=CC1CC(=O)N([N+](=O)[O-])C1 | N-N | 1.989 |